Calculated enthalpies of homolysis (gas phase, 298.15 K, ±0.5 kcal/mol)

**O=Cc1csc(Cl)n1**

bond  radicals formed         enthalpy of homolysis (kcal/mol)
C-H   O=[C]c1csc(Cl)n1 + [H]  92.7
C-Cl  O=Cc1cs[c]n1 + [Cl]     93.2
C-C   [CH]=O + Clc1n[c]cs1    100.5
C-H   O=Cc1[c]sc(Cl)n1 + [H]  120.1

**O=Cc1csc(S)n1**

bond  radicals formed        enthalpy of homolysis (kcal/mol)
S-H   O=Cc1csc([S])n1 + [H]  80.3
C-S   O=Cc1cs[c]n1 + [SH]    87.1
C-H   O=[C]c1csc(S)n1 + [H]  92.4
C-C   [CH]=O + Sc1n[c]cs1    100.4
C-H   O=Cc1[c]sc(S)n1 + [H]  120.2

**O=Cc1cscn1**

bond  radicals formed     enthalpy of homolysis (kcal/mol)
C-H   O=[C]c1cscn1 + [H]  92.5
C-C   [CH]=O + [c]1cscn1  100.5
C-H   O=Cc1cs[c]n1 + [H]  112.1
C-H   O=Cc1[c]scn1 + [H]  120.4

**O=Cc1nc(Br)cs1**

bond  radicals formed         enthalpy of homolysis (kcal/mol)
C-Br  O=Cc1n[c]cs1 + [Br]     81.8
C-H   O=[C]c1nc(Br)cs1 + [H]  93.1
C-C   [CH]=O + Brc1cs[c]n1    98.0
C-H   O=Cc1nc(Br)[c]s1 + [H]  119.8

**O=Cc1nc(Cl)cs1**

bond  radicals formed         enthalpy of homolysis (kcal/mol)
C-H   O=[C]c1nc(Cl)cs1 + [H]  93.1
C-Cl  O=Cc1n[c]cs1 + [Cl]     96.7
C-C   [CH]=O + Clc1cs[c]n1    98.0
C-H   O=Cc1nc(Cl)[c]s1 + [H]  119.9

**O=Cc1nc(F)cs1**

bond  radicals formed        enthalpy of homolysis (kcal/mol)
C-H   O=[C]c1nc(F)cs1 + [H]  93.0
C-C   [CH]=O + Fc1cs[c]n1    98.4
C-H   O=Cc1nc(F)[c]s1 + [H]  120.5
C-F   O=Cc1n[c]cs1 + [F]     127.1